Conformers, calculated (isolated molecules, atoms numbered as in the SMILES, hydrogens last, ±0.4 kJ/mol)

**COc1ccc(C[C@@H](C=O)[S@@](C)=O)cc1**

conformer,shape,relative energy (kJ/mol)
1,C1-O2-C3-C4 180°; C5-C6-C7-C8 -79°; C6-C7-C8-C9 179°; C7-C8-C9-O10 -130°; C7-C8-S11-C12 -170°,0.0
2,C1-O2-C3-C4 0°; C5-C6-C7-C8 -95°; C6-C7-C8-C9 78°; C7-C8-C9-O10 24°; C7-C8-S11-C12 -56°,0.8
3,C1-O2-C3-C4 180°; C5-C6-C7-C8 98°; C6-C7-C8-C9 179°; C7-C8-C9-O10 -131°; C7-C8-S11-C12 -171°,0.9
4,C1-O2-C3-C4 -180°; C5-C6-C7-C8 -93°; C6-C7-C8-C9 80°; C7-C8-C9-O10 21°; C7-C8-S11-C12 -57°,1.0
5,C1-O2-C3-C4 179°; C5-C6-C7-C8 74°; C6-C7-C8-C9 61°; C7-C8-C9-O10 -145°; C7-C8-S11-C12 179°,1.7

**COc1ccc(C[C@@H](C=O)[S@](C)=O)cc1**

conformer,shape,relative energy (kJ/mol)
1,C1-O2-C3-C4 179°; C5-C6-C7-C8 84°; C6-C7-C8-C9 80°; C7-C8-C9-O10 16°; C7-C8-S11-C12 -65°,0.0
2,C1-O2-C3-C4 180°; C5-C6-C7-C8 74°; C6-C7-C8-C9 67°; C7-C8-C9-O10 -153°; C7-C8-S11-C12 160°,1.8
3,C1-O2-C3-C4 -1°; C5-C6-C7-C8 75°; C6-C7-C8-C9 67°; C7-C8-C9-O10 -153°; C7-C8-S11-C12 161°,2.2
4,C1-O2-C3-C4 -178°; C5-C6-C7-C8 -93°; C6-C7-C8-C9 -79°; C7-C8-C9-O10 -4°; C7-C8-S11-C12 -88°,2.4
5,C1-O2-C3-C4 -1°; C5-C6-C7-C8 92°; C6-C7-C8-C9 -59°; C7-C8-C9-O10 141°; C7-C8-S11-C12 159°,2.5

**CP(C)[C@@H](C=O)CC(C)(C)C**

conformer,shape,relative energy (kJ/mol)
1,C1-P2-C4-C5 41°; P2-C4-C5-O6 90°; P2-C4-C7-C8 152°; C4-C7-C8-C9 174°,0.0
2,C1-P2-C4-C5 -83°; P2-C4-C5-O6 105°; P2-C4-C7-C8 149°; C4-C7-C8-C9 54°,3.0
3,C1-P2-C4-C5 164°; P2-C4-C5-O6 -99°; P2-C4-C7-C8 157°; C4-C7-C8-C9 174°,3.3
4,C1-P2-C4-C5 157°; P2-C4-C5-O6 97°; P2-C4-C7-C8 150°; C4-C7-C8-C9 -68°,6.7